# Dissociation curves, calculated (gas phase, molecules kept rigid in the shapes that they have in contact, zero with the same shapes far apart, ±0.004 eV)

## C[P@@H]C=O and S, O···S

distance (Å)  energy (eV)
3.14          -0.071
3.34          -0.135
3.54          -0.149
3.74          -0.141
3.94          -0.124
4.24          -0.096
4.54          -0.072
5.04          -0.044
5.54          -0.027
6.54          -0.012
7.54          -0.006
9.54          -0.002

## C#CF and CBr, H···Br

distance (Å)  energy (eV)
2.49          -0.039
2.69          -0.087
2.89          -0.097
3.09          -0.091
3.29          -0.079
3.59          -0.060
3.89          -0.044
4.39          -0.027
4.89          -0.016
5.89          -0.007
6.89          -0.004
8.89          -0.001